**Calculated bond lengths and angles (isolated molecules, atoms numbered as in the SMILES, hydrogens last)**

CC(=O)c1cccc(-c2ccccc2)c1N:

bond,length (Å)
C1-C2,1.511
C2=O3,1.227
C2-C4,1.475
C4:C5,1.404
C5:C6,1.379
C6:C7,1.396
C7:C8,1.384
C8-C9,1.484
C9:C10,1.398
C10:C11,1.390
C11:C12,1.391
C12:C13,1.390
C13:C14,1.391
C8:C15,1.420
C15-N16,1.359
C15:C4,1.419
C14:C9,1.397
C1-H17,1.090
C1-H18,1.089
C1-H19,1.085
C5-H20,1.080
C6-H21,1.080
C7-H22,1.082
C10-H23,1.082
C11-H24,1.081
C12-H25,1.081
C13-H26,1.081
C14-H27,1.082
N16-H28,1.008
N16-H29,1.003

angle,value (degrees)
C1-C2-O3,118.6
C1-C2-C4,118.9
O3-C2-C4,122.5
C2-C4-C5,119.6
C2-C4-C15,121.3
C5-C4-C15,119.1
C4-C5-C6,121.8
C5-C6-C7,118.7
C6-C7-C8,121.7
C7-C8-C9,119.6
C7-C8-C15,119.8
C9-C8-C15,120.7
C8-C9-C10,121.1
C8-C9-C14,120.2

CC(=O)c1cccc(C(C)C)c1C(C)=O:

bond,length (Å)
C1-C2,1.507
C2=O3,1.217
C2-C4,1.491
C4:C5,1.394
C5:C6,1.387
C6:C7,1.387
C7:C8,1.398
C8-C9,1.515
C9-C10,1.529
C9-C11,1.527
C8:C12,1.399
C12-C13,1.512
C13-C14,1.504
C13=O15,1.211
C12:C4,1.405
C1-H16,1.090
C1-H17,1.085
C1-H18,1.089
C5-H19,1.080
C6-H20,1.081
C7-H21,1.081
C9-H22,1.090
C10-H23,1.091
C10-H24,1.090
C10-H25,1.089
C11-H26,1.090
C11-H27,1.090
C11-H28,1.090
C14-H29,1.086
C14-H30,1.087
C14-H31,1.093

angle,value (degrees)
C1-C2-O3,120.6
C1-C2-C4,119.0
O3-C2-C4,120.4
C2-C4-C5,120.7
C2-C4-C12,119.5
C5-C4-C12,119.8
C4-C5-C6,120.2
C5-C6-C7,119.7
C6-C7-C8,121.5
C7-C8-C9,119.9
C7-C8-C12,118.5
C9-C8-C12,121.6
C8-C9-C10,109.9
C8-C9-C11,112.6